## Conformers, calculated (gas phase, atoms numbered as in the SMILES, hydrogens last, ±0.1 kcal/mol)

### C#CCOc1cccc2c(B(O)O)cc(NO)c(C(=O)OC)c12

{"conformer": "1", "shape": "C2-C3-O4-C5 -179°; C3-O4-C5-C6 1°; C9-C10-B11-O12 -37°; C10-B11-O12-H30 -179°; C10-B11-O13-H31 -6°; hydrogen bond N16-H···O20 2.16 Å", "relative_energy_kcal_per_mol": 0.00}
{"conformer": "2", "shape": "C2-C3-O4-C5 -180°; C3-O4-C5-C6 -2°; C9-C10-B11-O12 149°; C10-B11-O12-H30 -6°; C10-B11-O13-H31 -179°; hydrogen bond N16-H···O20 2.20 Å", "relative_energy_kcal_per_mol": 0.45}
{"conformer": "3", "shape": "C2-C3-O4-C5 75°; C3-O4-C5-C6 -6°; C9-C10-B11-O12 -49°; C10-B11-O12-H30 -1°; C10-B11-O13-H31 -6°; hydrogen bond N16-H···O20 2.21 Å", "relative_energy_kcal_per_mol": 2.12}
{"conformer": "4", "shape": "C2-C3-O4-C5 -73°; C3-O4-C5-C6 -2°; C9-C10-B11-O12 18°; C10-B11-O12-H30 178°; C10-B11-O13-H31 -177°; hydrogen bond N16-H···O20 2.07 Å", "relative_energy_kcal_per_mol": 3.59}
{"conformer": "5", "shape": "C2-C3-O4-C5 180°; C3-O4-C5-C6 -2°; C9-C10-B11-O12 21°; C10-B11-O12-H30 178°; C10-B11-O13-H31 -176°; hydrogen bond N16-H···O20 2.15 Å", "relative_energy_kcal_per_mol": 5.27}

### CO[C@H]1CCC(=O)[C@H](CO)C1

{"conformer": "1", "shape": "C1-O2-C3-C4 70°; C6-C8-C9-O10 -61°; C8-C9-O10-H23 68°; hydrogen bond O10-H···O7 2.16 Å", "relative_energy_kcal_per_mol": 0.00}
{"conformer": "2", "shape": "C1-O2-C3-C4 169°; C6-C8-C9-O10 -62°; C8-C9-O10-H23 69°; hydrogen bond O10-H···O7 2.16 Å", "relative_energy_kcal_per_mol": 0.00}
{"conformer": "3", "shape": "C1-O2-C3-C4 72°; C6-C8-C9-O10 61°; C8-C9-O10-H23 -65°; hydrogen bond O10-H···O7 2.13 Å", "relative_energy_kcal_per_mol": 0.26}
{"conformer": "4", "shape": "C1-O2-C3-C4 171°; C6-C8-C9-O10 176°; C8-C9-O10-H23 -76°", "relative_energy_kcal_per_mol": 3.05}

### C=C[C@H]1O[C@H]1CC#N

{"conformer": "1", "shape": "C1-C2-C3-O4 6°; O4-C5-C6-C7 165°", "relative_energy_kcal_per_mol": 0.00}
{"conformer": "2", "shape": "C1-C2-C3-O4 5°; O4-C5-C6-C7 -77°", "relative_energy_kcal_per_mol": 0.78}
{"conformer": "3", "shape": "C1-C2-C3-O4 145°; O4-C5-C6-C7 -85°", "relative_energy_kcal_per_mol": 1.37}
{"conformer": "4", "shape": "C1-C2-C3-O4 -132°; O4-C5-C6-C7 161°", "relative_energy_kcal_per_mol": 1.80}
{"conformer": "5", "shape": "C1-C2-C3-O4 144°; O4-C5-C6-C7 32°", "relative_energy_kcal_per_mol": 2.48}

### C=C[C@H]1O[C@@H]1CC#N

{"conformer": "1", "shape": "C1-C2-C3-O4 1°; O4-C5-C6-C7 -162°", "relative_energy_kcal_per_mol": 0.00}
{"conformer": "2", "shape": "C1-C2-C3-O4 140°; O4-C5-C6-C7 81°", "relative_energy_kcal_per_mol": 0.24}
{"conformer": "3", "shape": "C1-C2-C3-O4 -1°; O4-C5-C6-C7 81°", "relative_energy_kcal_per_mol": 0.67}
{"conformer": "4", "shape": "C1-C2-C3-O4 -110°; O4-C5-C6-C7 -164°", "relative_energy_kcal_per_mol": 1.62}

### C[Si](C)(C)c1c(C#COc2nn[nH]n2)cncc1C=O

{"conformer": "1", "shape": "C1-Si2-C5-C6 -98°; C8-O9-C10-N11 -179°; C17-C18-C19-O20 160°", "relative_energy_kcal_per_mol": 0.00}
{"conformer": "2", "shape": "C1-Si2-C5-C6 22°; C8-O9-C10-N11 0°; C17-C18-C19-O20 160°", "relative_energy_kcal_per_mol": 0.00}
{"conformer": "3", "shape": "C1-Si2-C5-C6 -112°; C8-O9-C10-N11 1°; C17-C18-C19-O20 175°", "relative_energy_kcal_per_mol": 0.16}
{"conformer": "4", "shape": "C1-Si2-C5-C6 -15°; C8-O9-C10-N11 178°; C17-C18-C19-O20 -165°", "relative_energy_kcal_per_mol": 0.27}

### O=C1CC[C@H](C(F)(F)F)C[C@H]1Br

{"conformer": "1", "shape": "C4-C5-C6-F7 58°", "relative_energy_kcal_per_mol": 0.00}
{"conformer": "2", "shape": "C4-C5-C6-F7 -58°", "relative_energy_kcal_per_mol": 3.29}
{"conformer": "3", "shape": "C4-C5-C6-F7 176°", "relative_energy_kcal_per_mol": 3.43}
{"conformer": "4", "shape": "C4-C5-C6-F7 53°", "relative_energy_kcal_per_mol": 5.16}